# Computed conformers (isolated molecules, atoms numbered as in the SMILES, hydrogens last, ±0.1 kcal/mol)

## CC[C@H](C[P@@](C)[C@H]1CC[C@H](CCO)N1)C(=O)O

conformer: shape, energy above the lowest (kcal/mol)
1: C1-C2-C3-C4 -65°; C2-C3-C4-P5 -172°; C3-C4-P5-C6 -180°; C4-P5-C7-C8 75°; C9-C10-C11-C12 176°; hydrogen bond O13-H···N14 2.03 Å, 0.00
2: C1-C2-C3-C4 -71°; C2-C3-C4-P5 173°; C3-C4-P5-C6 163°; C4-P5-C7-C8 71°; C9-C10-C11-C12 -166°, 2.14
3: C1-C2-C3-C4 57°; C2-C3-C4-P5 -73°; C3-C4-P5-C6 -177°; C4-P5-C7-C8 -171°; C9-C10-C11-C12 -59°; hydrogen bond O13-H···O16 2.25 Å; hydrogen bond O17-H···O13 1.75 Å, 2.25
4: C1-C2-C3-C4 -173°; C2-C3-C4-P5 71°; C3-C4-P5-C6 78°; C4-P5-C7-C8 70°; C9-C10-C11-C12 74°, 2.86
5: C1-C2-C3-C4 59°; C2-C3-C4-P5 152°; C3-C4-P5-C6 -25°; C4-P5-C7-C8 -169°; C9-C10-C11-C12 -172°; hydrogen bond N14-H···O16 2.22 Å; hydrogen bond O17-H···O13 2.01 Å, 3.60

## CC[C@H](C[P@@](C)[C@H]1CC[C@@H](CCO)N1)C(=O)O

1: C1-C2-C3-C4 58°; C2-C3-C4-P5 173°; C3-C4-P5-C6 -166°; C4-P5-C7-C8 -39°; C9-C10-C11-C12 79°; hydrogen bond O13-H···O16 1.94 Å, 0.00
2: C1-C2-C3-C4 -179°; C2-C3-C4-P5 174°; C3-C4-P5-C6 172°; C4-P5-C7-C8 -45°; C9-C10-C11-C12 178°, 1.46
3: C1-C2-C3-C4 -59°; C2-C3-C4-P5 -44°; C3-C4-P5-C6 -174°; C4-P5-C7-C8 -167°; C9-C10-C11-C12 58°; hydrogen bond N14-H···O13 2.16 Å, 1.61
4: C1-C2-C3-C4 -174°; C2-C3-C4-P5 87°; C3-C4-P5-C6 178°; C4-P5-C7-C8 -166°; C9-C10-C11-C12 163°; hydrogen bond O13-H···N14 2.30 Å, 1.64
5: C1-C2-C3-C4 -174°; C2-C3-C4-P5 70°; C3-C4-P5-C6 76°; C4-P5-C7-C8 -178°; C9-C10-C11-C12 -177°, 2.08

## CC/C(CSc1nnc(NO)s1)=N\O

1: C1-C2-C3-C4 99°; C2-C3-C4-S5 -74°; C3-C4-S5-C6 91°; C4-S5-C6-N7 7°; N8-C9-N10-O11 -144°, 0.00
2: C1-C2-C3-C4 -94°; C2-C3-C4-S5 -76°; C3-C4-S5-C6 161°; C4-S5-C6-N7 4°; N8-C9-N10-O11 -144°, 0.99
3: C1-C2-C3-C4 -96°; C2-C3-C4-S5 -72°; C3-C4-S5-C6 -67°; C4-S5-C6-N7 -73°; N8-C9-N10-O11 146°, 1.08
4: C1-C2-C3-C4 -99°; C2-C3-C4-S5 -70°; C3-C4-S5-C6 -64°; C4-S5-C6-N7 -71°; N8-C9-N10-O11 146°, 1.09
5: C1-C2-C3-C4 -98°; C2-C3-C4-S5 -70°; C3-C4-S5-C6 -62°; C4-S5-C6-N7 -80°; N8-C9-N10-O11 -148°, 1.26